Calculated vibrations of O=C(N[C@H](O)c1nc2c(o1)NCC2)[C@H]1[C@H]2CCCCN[C@@H]21, C14H20N4O3 (gas phase, harmonic)

Harmonic vibrations (cm^-1): 16, 26, 34, 55, 79, 95, 128, 145, 167, 186, 197, 211, 237, 263, 290, 293, 319, 344, 379, 404, 435, 448, 473, 478, 510, 522, 534, 572, 650, 673, 682, 714, 728, 735, 755, 780, 801, 805, 833, 842, 866, 875, 895, 913, 932, 940, 949, 969, 1012, 1016, 1020, 1030, 1056, 1072, 1081, 1083, 1104, 1110, 1134, 1140, 1157, 1168, 1197, 1209, 1210, 1229, 1243, 1249, 1269, 1275, 1286, 1292, 1309, 1322, 1344, 1350, 1368, 1371, 1380, 1386, 1394, 1395, 1413, 1437, 1462, 1486, 1486, 1489, 1505, 1507, 1511, 1521, 1524, 1537, 1631, 1702, 1715, 3014, 3023, 3028, 3045, 3047, 3050, 3070, 3073, 3084, 3101, 3106, 3107, 3116, 3133, 3138, 3177, 3545, 3549, 3636, 3763
Zero-point energy: 910.2 kJ/mol
Entropy at 298.15 K (vibrations below 60 cm^-1 counted as 60): 584.5 J/(mol K)
Rotational constants (GHz): 0.974, 0.105, 0.103